Isomers, computed (isolated molecules, 298.15 K):

C15H23FN4O2S (±0.014 eV)

isomer	ΔH relative to the lowest isomer listed (eV)
NC[C@]1(/C=N\O)CC[C@@](CCO)(N(CF)c2cccnc2)SC1	0.111
NC[C@]1(/C=N\O)CC[C@](CCO)(N(CF)c2cccnc2)SC1	0.072
NC[C@]1(/C=N/O)CC[C@](CCO)(N(CF)c2cccnc2)SC1	0.000
NC[C@]1(/C=N/O)CC[C@@](CCO)(N(CF)c2cccnc2)SC1	0.169

C8H14O3 (±0.009 eV)

isomer	ΔH relative to the lowest isomer listed (eV)
CC[C@H](C)OC(=O)C[C@@H]1CO1	0.000
CC[C@H](C)OC(=O)C[C@H]1CO1	0.000

C7H9NO2 (±0.009 eV)

isomer	ΔH relative to the lowest isomer listed (eV)
N#CCCO/C=C/[C@H]1CO1	0.000
N#CCCO/C=C\[C@H]1CO1	0.019

C5H10N2O3S (±0.009 eV)

isomer	ΔH relative to the lowest isomer listed (eV)
CS(=O)(=O)/C=N/C(=O)CCN	0.000
CS(=O)(=O)/C=N\C(=O)CCN	0.027

C12H16N2O2S (±0.012 eV)

isomer	ΔH relative to the lowest isomer listed (eV)
c1cnnc(OC[C@H]2O[C@@H]3CCCC[C@@H]3S2)c1	0.000
c1cnnc(OC[C@H]2O[C@@H]3CCCC[C@H]3S2)c1	0.045
c1cnnc(OC[C@H]2O[C@H]3CCCC[C@@H]3S2)c1	0.103
c1cnnc(OC[C@H]2O[C@H]3CCCC[C@H]3S2)c1	0.042

C10H20N2O4S (±0.03 eV)

isomer	ΔH relative to the lowest isomer listed (eV)
CN1C[C@H]2C[C@](O)(S(C)(=O)=O)CN[C@@H]2C[C@@H]1O	0.163
C=C(C)[C@]1(N(C)C)CC[C@](OC)(S(N)(=O)=O)O1	1.234
COC(=O)[C@]1(N)CCCS[C@H]1[C@@H](OC)[C@H](N)O	0.000
ON[C@H](O)[C@H]1[C@H](O)[C@H]2CCS[C@@H]2CC[C@H]1NO	2.782
NS(=O)(=O)[C@]1(OC2CCNCC2)CCCCO1	0.559

C8H11NO3 (±0.01 eV)

isomer	ΔH relative to the lowest isomer listed (eV)
CC[C@H]1C(=O)NC(=O)[C@H]1[C@H]1CO1	0.063
CC[C@H]1C(=O)NC(=O)[C@H]1[C@@H]1CO1	0.070
CC[C@H]1C(=O)NC(=O)[C@@H]1[C@@H]1CO1	0.004
CC[C@H]1C(=O)NC(=O)[C@@H]1[C@H]1CO1	0.000

C12H17N3O2S (±0.012 eV)

isomer	ΔH relative to the lowest isomer listed (eV)
O=C(N[C@H]1CCO[C@@H]2CCCC[C@H]21)c1cnns1	0.061
O=C(N[C@H]1CCO[C@@H]2CCCC[C@@H]21)c1cnns1	0.091
O=C(N[C@H]1CCO[C@H]2CCCC[C@H]12)c1cnns1	0.000
O=C(N[C@H]1CCO[C@H]2CCCC[C@@H]12)c1cnns1	0.076